**Bonds broken and formed, calculated (isolated molecules, 298.15 K, bond dissociation enthalpies in kcal/mol, machine-learned potential, ±0.5 kcal/mol)**

CC1CC(=O)OC1=O + hydrogen bromide, Br → CC1(Br)CC(=O)OC1=O + hydrogen, [H][H]: ΔH 15.3 kcal/mol
  broken: C-H in CC1CC(=O)OC1=O 89.6, Br-H in hydrogen bromide, Br 87.2
  formed: C-Br in CC1(Br)CC(=O)OC1=O 57.4, H-H in hydrogen, [H][H] 104.1

O=C1CC(F)C(=O)O1 + water, O → O=C1CC(O)(F)C(=O)O1 + hydrogen, [H][H]: ΔH 8.9 kcal/mol
  broken: C-H in O=C1CC(F)C(=O)O1 92.2, O-H in water, O 118.6
  formed: C-O in O=C1CC(O)(F)C(=O)O1 97.8, H-H in hydrogen, [H][H] 104.1

O=C1CC(O)C(=O)O1 + hydrogen fluoride, F → O=C1CC(F)C(=O)O1 + water, O: ΔH 4.5 kcal/mol
  broken: C-O in O=C1CC(O)C(=O)O1 87.7, F-H in hydrogen fluoride, F 136.3
  formed: C-F in O=C1CC(F)C(=O)O1 100.9, O-H in water, O 118.6